Tautomers (computed, isolated molecules, 298.15 K, machine-learned potential, ±0.5 kcal/mol)

| tautomer A | tautomer B | ΔH (A to B) (kcal/mol) | ΔG (A to B) (kcal/mol) |
| --- | --- | --- | --- |
| C=C(O)OC=CC=NF | CC(=O)OC=CC=NF | -26.1 | -26.5 |
| CCN=CCC=N | CCN=CC=CN | -8.8 | -8.4 |
| CCNC=CC=N | CCN=CC=CN | -1.8 | -2.3 |
| COC(=O)CC=CN=CC(=O)O | COC(=O)C=CC=NCC(=O)O | -2.0 | -2.0 |
| COC(O)=CC=CN=CC(=O)O | COC(=O)C=CC=NCC(=O)O | -19.3 | -19.7 |
| COC(=O)C=CC=NC=C(O)O | COC(=O)C=CC=NCC(=O)O | -12.2 | -12.5 |
| C=C(O)C=CC=NC(=O)OC | COC(=O)N=CC=CC(C)=O | -9.7 | -9.8 |